## Reaction enthalpies from bond strengths (calculated, isolated molecules, 298.15 K, bond dissociation enthalpies in kJ/mol, ±3 kJ/mol)

C#CC(c1ccccc1)c1ccco1 + Cl (hydrogen chloride) → Clc1ccccc1 (chlorobenzene) + C#CCc1ccco1 (2-propargylfuran): ΔH 31.9 kJ/mol
  broken: C-C in C#CC(c1ccccc1)c1ccco1 323.8, Cl-H in Cl (hydrogen chloride) 431.1
  formed: C-Cl in Clc1ccccc1 (chlorobenzene) 405.4, C-H in C#CCc1ccco1 (2-propargylfuran) 317.6

C#CCC(c1ccccc1)c1ccc(C)cc1 + ClCl (chlorine) → C#CCC(c1ccc(C)cc1)c1ccccc1Cl + Cl (hydrogen chloride): ΔH -125.0 kJ/mol
  broken: C-H in C#CCC(c1ccccc1)c1ccc(C)cc1 466.9, Cl-Cl in ClCl (chlorine) 242.0
  formed: C-Cl in C#CCC(c1ccc(C)cc1)c1ccccc1Cl 402.8, H-Cl in Cl (hydrogen chloride) 431.1

C=CC(O)c1ccccc1 + ClCl (chlorine) → Cl (hydrogen chloride) + C=CC(O)(Cl)c1ccccc1: ΔH -135.7 kJ/mol
  broken: H-C in C=CC(O)c1ccccc1 310.4, Cl-Cl in ClCl (chlorine) 242.0
  formed: H-Cl in Cl (hydrogen chloride) 431.1, C-Cl in C=CC(O)(Cl)c1ccccc1 257.0

C=CC(c1ccccc1)c1ccc(OC)cc1 + [H][H] (hydrogen) → COc1ccc(Cc2ccccc2)cc1 + C=C (ethylene): ΔH -28.2 kJ/mol
  broken: C-C in C=CC(c1ccccc1)c1ccc(OC)cc1 344.0, H-H in [H][H] (hydrogen) 435.4
  formed: C-H in COc1ccc(Cc2ccccc2)cc1 345.5, C-H in C=C (ethylene) 462.1